Distorted molecules: calculated positions (Å) and forces (kJ/mol/Å, ±0.9); atoms in the order of the SMILES, hydrogens last

C=C[C@@H](O/C=C/C(C)C)c1ccccc1

Energy above the relaxed shape: 50.8 kJ/mol

{"atoms": ["C", "C", "C", "O", "C", "C", "C", "C", "C", "C", "C", "C", "C", "C", "C", "H", "H", "H", "H", "H", "H", "H", "H", "H", "H", "H", "H", "H", "H", "H", "H", "H", "H"],
 "positions": [[3.068, 1.068, 2.507], [2.064, 1.719, 1.933], [0.979, 1.053, 1.093], [0.9, 1.912, -0.058], [-0.279, 1.773, -0.844], [-1.254, 0.903, -0.669], [-2.405, 0.874, -1.608], [-2.529, -0.459, -2.318], [-3.683, 1.188, -0.813], [1.265, -0.377, 0.736], [0.76, -1.398, 1.52], [1.038, -2.697, 1.274], [1.889, -3.064, 0.202], [2.418, -2.005, -0.586], [2.116, -0.715, -0.319], [3.224, 0.005, 2.373], [3.774, 1.612, 3.102], [1.916, 2.772, 2.119], [0.056, 1.136, 1.587], [-0.194, 2.506, -1.615], [-1.234, 0.139, 0.099], [-2.322, 1.688, -2.313], [-2.67, -1.264, -1.604], [-3.375, -0.456, -2.939], [-1.699, -0.611, -2.908], [-3.853, 0.401, -0.044], [-4.558, 1.156, -1.515], [-3.679, 2.141, -0.278], [0.106, -1.16, 2.382], [0.679, -3.484, 1.948], [2.112, -4.055, -0.018], [2.997, -2.268, -1.452], [2.507, 0.056, -0.959]],
 "forces": [[8.7, -11.4, -15.6], [-64.0, -71.8, 3.0], [165.3, 89.0, -94.5], [-134.3, -46.8, -73.5], [237.3, 27.2, 141.8], [-3.2, -34.1, -28.9], [-93.8, 37.6, 96.0], [-78.9, 63.3, 159.1], [-101.0, -85.5, -13.9], [38.0, 13.6, -7.4], [-114.4, 148.9, 126.7], [120.9, -266.5, -66.7], [-63.7, 289.9, 52.8], [-37.7, -262.5, 18.6], [-46.0, 151.2, 21.6], [-2.5, 8.7, -0.6], [24.9, 7.2, 23.8], [-0.7, 13.5, -14.1], [-129.8, -6.5, 89.8], [-35.4, 19.3, -44.5], [5.0, 11.8, 2.3], [33.4, 13.8, -48.0], [21.0, -16.2, 13.3], [-120.1, 1.5, -87.9], [183.8, -61.2, -113.2], [6.1, 37.0, -44.4], [56.5, 12.3, 66.5], [19.9, -5.8, -30.3], [42.8, -1.2, -59.5], [-3.5, 36.3, -34.8], [30.0, -144.5, -24.5], [31.8, 5.4, -12.9], [3.8, 26.4, 0.1]]}

Bond to hydrogen, length, relaxed length, force on H away from its neighbour:
C1–H16 1.083 1.081 -8.8
C1–H17 1.072 1.081 33.3
C2–H18 1.079 1.083 10.8
C3–H19 1.050 1.097 155.8
C5–H20 1.067 1.083 42.6
C6–H21 1.083 1.084 -6.6
C7–H22 1.080 1.094 44.3
C8–H23 1.085 1.093 18.0
C8–H24 1.049 1.091 148.8
C8–H25 1.030 1.089 222.1
C9–H26 1.113 1.091 -57.8
C9–H27 1.122 1.091 -86.0
C9–H28 1.093 1.088 -19.8
C11–H29 1.108 1.083 -71.8
C12–H30 1.097 1.080 -46.3
C13–H31 1.039 1.081 149.4
C14–H32 1.074 1.081 26.2
C15–H33 1.076 1.082 20.2

Fc1nccc(-c2ccncc2)n1

Energy above the relaxed shape: 44.4 kJ/mol

{"atoms": ["F", "C", "N", "C", "C", "C", "C", "C", "C", "N", "C", "C", "N", "H", "H", "H", "H", "H", "H"],
 "positions": [[3.661, -1.799, 0.016], [2.388, -1.742, 0.358], [1.978, -2.732, 1.122], [0.73, -2.694, 1.417], [-0.15, -1.642, 0.988], [0.418, -0.609, 0.25], [-0.326, 0.547, -0.242], [0.333, 1.521, -1.008], [-0.336, 2.568, -1.491], [-1.652, 2.833, -1.213], [-2.304, 1.881, -0.479], [-1.621, 0.757, 0.052], [1.741, -0.703, -0.111], [0.291, -3.52, 2.025], [-1.184, -1.65, 1.316], [1.401, 1.388, -1.262], [0.133, 3.388, -2.08], [-3.302, 2.066, -0.304], [-2.238, 0.049, 0.597]],
 "forces": [[10.4, -5.2, -1.7], [16.5, 80.5, -44.9], [172.2, -49.1, -27.2], [-353.5, 37.1, 56.0], [83.4, -57.1, 58.1], [88.8, -125.5, -5.2], [166.8, 38.2, -24.9], [210.0, -177.3, 1.6], [-182.1, 306.2, -54.2], [-28.4, -154.7, 43.3], [370.6, 56.7, -89.0], [-295.8, 50.7, -15.2], [-73.8, -3.7, 45.6], [54.5, 68.5, -47.8], [19.5, 1.2, -16.7], [-79.2, 1.9, 28.0], [-16.0, -93.5, 42.3], [-191.4, 22.7, 43.2], [27.4, 2.4, 8.7]]}

Bond to hydrogen, length, relaxed length, force on H away from its neighbour:
C4–H14 1.116 1.082 -98.2
C5–H15 1.085 1.077 -23.6
C8–H16 1.106 1.079 -83.2
C9–H17 1.113 1.081 -98.0
C11–H18 1.030 1.082 196.9
C12–H19 1.086 1.079 -12.8